**Computed effects of one substituent (isolated molecules, 298.15 K, ±3 kJ/mol)**

Bond dissociation enthalpy:

| substituent | molecule | product | bond dissociation enthalpy (kJ/mol) |
| --- | --- | --- | --- |
| formyl | Cc1ccc(-c2cccc(C=O)c2)cc1 | Cc1ccc(-c2[c]ccc(C=O)c2)cc1 + [H] | 471 |
| methyl | Cc1ccc(-c2cccc(C)c2)cc1 | Cc1ccc(-c2[c]ccc(C)c2)cc1 + [H] | 472 |
| chloromethyl | Cc1ccc(-c2cccc(CCl)c2)cc1 | Cc1ccc(-c2[c]ccc(CCl)c2)cc1 + [H] | 472 |
| vinyl | C=Cc1cccc(-c2ccc(C)cc2)c1 | C=Cc1cc[c]c(-c2ccc(C)cc2)c1 + [H] | 472 |
| mercapto | Cc1ccc(-c2cccc(S)c2)cc1 | Cc1ccc(-c2[c]ccc(S)c2)cc1 + [H] | 474 |

| substituent | molecule | product | bond dissociation enthalpy (kJ/mol) |
| --- | --- | --- | --- |
| H | C#CCNS(=O)(=O)c1ccccc1 | C#CCNS(=O)(=O)c1[c]cccc1 + [H] | 480 |
| trifluoromethyl | C#CCNS(=O)(=O)c1cccc(C(F)(F)F)c1 | C#CCNS(=O)(=O)c1[c]ccc(C(F)(F)F)c1 + [H] | 480 |
| acetoxy | C#CCNS(=O)(=O)c1cccc(OC(C)=O)c1 | C#CCNS(=O)(=O)c1[c]ccc(OC(C)=O)c1 + [H] | 481 |
| hydroxymethyl | C#CCNS(=O)(=O)c1cccc(CO)c1 | C#CCNS(=O)(=O)c1[c]ccc(CO)c1 + [H] | 481 |
| amino | C#CCNS(=O)(=O)c1cccc(N)c1 | C#CCNS(=O)(=O)c1[c]ccc(N)c1 + [H] | 482 |

Proton affinity:

| substituent | molecule | product | proton affinity (kJ/mol) |
| --- | --- | --- | --- |
| hydroxy | O=C(NCO)NCc1ccccc1 | OCNC(=[OH+])NCc1ccccc1 | 921 |
| isopropyl | CC(C)CNC(=O)NCc1ccccc1 | CC(C)CNC(=[OH+])NCc1ccccc1 | 941 |
| acetyl | CC(=O)CNC(=O)NCc1ccccc1 | CC(=O)CNC(=[OH+])NCc1ccccc1 | 947 |
| hydroxymethyl | O=C(NCCO)NCc1ccccc1 | OCCNC(=[OH+])NCc1ccccc1 | 956 |
| amino | NCNC(=O)NCc1ccccc1 | NCNC(=[OH+])NCc1ccccc1 | 963 |